Enthalpies of isomers (computed, isolated molecules, 298.15 K)

C16H21NS (±0.012 eV):

isomer: enthalpy above the lowest of these (eV)
S[C@@H]1C[C@@H]2CCCC[C@H]2[C@H]1/C=C/c1ccccn1: 0.000
S[C@@H]1C[C@@H]2CCCC[C@@H]2[C@@H]1/C=C/c1ccccn1: 0.064
S[C@@H]1C[C@H]2CCCC[C@@H]2[C@@H]1/C=C/c1ccccn1: 0.071
S[C@@H]1C[C@H]2CCCC[C@@H]2[C@@H]1/C=C\c1ccccn1: 0.133

C5H3ClN2O4S (±0.02 eV):

O=C(O)[C@@H](O)C(=O)c1nsc(Cl)n1: 0.000
O=C(O)O/N=C\c1snc(Cl)c1O: 1.238

C11H12BNO2 (±0.03 eV):

CCc1cccc2c(B(O)O)nccc12: 0.000
CNc1cc(B(O)O)c2ccccc2c1: 0.209
OB(O)/C=C/C=C/C=C/c1ccncc1: 1.717

C7H11BO5 (±0.01 eV):

C=CO[C@@H](/C=C\B(O)O)CC(=O)O: 0.000
C=CO[C@@H](/C=C/B(O)O)CC(=O)O: 0.064